Reaction thermochemistry, calculated (isolated molecules, 298.15 K, ±0.019 to 0.04 eV)

reaction: type, heat of reaction (eV), Gibbs energy of reaction (eV)
- CC1(C(O)S)CC(N)(C(F)(F)F)C1(F)F + ClCl ⇌ CC1(C(O)(S)Cl)CC(N)(C(F)(F)F)C1(F)F + Cl: chlorination of a saturated carbon, -1.256, -1.198
- CC1(C(O)S)CC(N)(C(F)(F)F)C1(F)F + C ⇌ CC1(C)CC(N)(C(F)(F)F)C1(F)F + OCS: exchange of groups with methane, 0.217, 0.103
- CC1(C(O)S)CC(N)(C(F)(F)F)C1(F)F + ClCl ⇌ CC1(C(O)S)C(Cl)C(N)(C(F)(F)F)C1(F)F + Cl: chlorination of a saturated carbon, -1.163, -1.129
- CC1(C(O)S)CC(N)(C(F)(F)F)C1(F)F ⇌ CC1(C(=O)S)CC(N)(C(F)(F)F)C1(F)F + [H][H]: loss of hydrogen from the alcohol, 0.490, 0.124
- CC1(C)CCOC1CO + C ⇌ CC1OCCC1(C)C + CO: exchange of groups with methane, 0.258, 0.171
- CC1(C)CCOC1CO ⇌ CC1(C)CCOC1C=O + [H][H]: loss of hydrogen from the alcohol, 0.829, 0.444
- CC1(C)CCOC1CO + ClCl ⇌ CC1(C)CCOC1C(O)Cl + Cl: chlorination of a saturated carbon, -1.448, -1.399
- CC1(C)CCOC1CO ⇌ C=C1OCCC1(C)C + O: loss of water, 0.159, -0.323
- CC1(C)SCC2CCCC([Si](C)(C)C)CC21 + OO ⇌ CC1(C)C2CC([Si](C)(C)C)CCCC2CS1=O + O: oxidation of the sulfur atom with hydrogen peroxide, -2.250, -2.198
- CC1(C)SCC2CCCC([Si](C)(C)C)CC21 + ClCl ⇌ CC1(C)SCC2CCCC(Cl)([Si](C)(C)C)CC21 + Cl: chlorination of a saturated carbon, -1.448, -1.417
- CC1(C)SCC2CCCC([Si](C)(C)C)CC21 + ClCl ⇌ CC1(C)SCC2C(Cl)CCC([Si](C)(C)C)CC21 + Cl: chlorination of a saturated carbon, -1.380, -1.343
- CC1(C=NO)SC1CN + OO ⇌ CC1(C=NO)C(CN)S1=O + O: oxidation of the sulfur atom with hydrogen peroxide, -2.225, -2.180
- CC1(C=NO)SC1CN + C ⇌ C=NO + CC1(C)SC1CN: exchange of groups with methane, 0.287, 0.209
- CC1(C=NO)SC1CN + ClCl ⇌ NCC1SC1(C=NO)CCl + Cl: chlorination of a saturated carbon, -1.139, -1.108
- CC1(C=NO)SC1CN + [H][H] ⇌ CC1(CNO)SC1CN: hydrogenation of the C=N bond, -0.598, -0.210
- CC1(C=O)CC1 + [H][H] ⇌ CCC(C)C=O: opening of the three-membered ring with hydrogen, -1.359, -1.029
- CC1(C=O)CC1 + CO ⇌ COC(O)C1(C)CC1: addition of methanol to the carbonyl group, -0.388, 0.165
- CC1(C=O)CC1 + [H][H] ⇌ CC1(CO)CC1: hydrogenation of the C=O bond, -0.618, -0.242
- CC1(C=O)CC1 + CN ⇌ CN=CC1(C)CC1 + O: imine formation with methylamine, -0.109, -0.068
- CC1(C=O)CCCC(C)(C=NO)CC1 + [H][H] ⇌ CC1(C=O)CCCC(C)(CNO)CC1: hydrogenation of the C=N bond, -0.546, -0.164
- CC1(C=O)CCCC(C)(C=NO)CC1 + CO ⇌ COC(O)C1(C)CCCC(C)(C=NO)CC1: addition of methanol to the carbonyl group, -0.414, 0.155
- CC1(C=O)CCCC(C)(C=NO)CC1 + NO ⇌ CC1(C=NO)CCCC(C)(C=NO)CC1 + O: oxime formation, -0.515, -0.444
- CC1(C=O)CCCC(C)(C=NO)CC1 + C#N ⇌ CC1(C=NO)CCCC(C)(C(O)C#N)CC1: addition of hydrogen cyanide to the carbonyl group, -0.533, -0.034